**Geometry (computed, gas phase, Å, at the energy minimum)**

24
C7H14N2O
H 1.019 -0.006 -2.477
H 2.222 0.603 -0.979
H 2.136 1.932 0.932
H -0.142 1.906 -0.462
H -0.027 2.795 1.043
C 0.413 -0.694 -1.901
C -0.201 -1.257 0.436
N 0.730 -0.760 -0.574
C -1.166 0.994 1.214
H -1.847 -0.229 -0.432
H 0.348 -1.303 1.378
H -1.765 -2.617 -2.618
N -0.445 -1.308 -2.637
H 1.338 0.731 1.913
H 2.601 -0.498 0.330
H -2.078 1.590 1.154
C 1.360 1.164 0.910
C -0.004 1.790 0.617
O -1.211 -2.267 -1.919
H -0.503 -2.265 0.180
C 1.801 0.108 -0.105
C -1.431 -0.363 0.568
H -2.186 -0.895 1.150
H -0.961 0.851 2.280

Structure: O/N=C\N1CCCCCC1

24
C9H10N2O3
C 3.033 -0.363 1.019
H -0.841 0.941 -0.643
N 2.559 -1.545 1.434
H -3.328 -2.170 1.102
C 0.436 2.508 -1.035
H -0.805 2.807 -2.739
H -2.898 -2.881 -0.464
N 0.113 1.264 -0.534
C -0.998 -1.246 0.322
O -1.296 -2.461 0.787
H -2.730 -3.851 1.026
C 0.940 0.361 0.109
O 1.538 3.009 -0.961
O -1.831 -0.541 -0.218
C 0.417 -0.879 0.537
H 4.080 -0.178 1.222
C -2.659 -2.860 0.595
H 2.740 1.536 0.064
C -0.723 3.187 -1.720
H 0.882 -2.723 1.515
H -1.665 2.996 -1.210
C 1.274 -1.773 1.185
C 2.292 0.607 0.368
H -0.527 4.252 -1.760

Structure: COC(=O)c1cnccc1NC(C)=O

29
C13H8N6O2
C 0.688 1.930 0.001
C 1.503 -0.091 -1.826
N 1.186 -0.704 -2.998
N -0.449 1.503 -0.616
O 2.414 1.810 -2.915
N 1.297 -1.911 -0.387
C 0.902 -1.952 -2.749
C -0.193 2.330 3.407
O 1.740 2.138 -0.826
N 1.573 -0.599 -0.603
H 0.726 2.708 3.829
C -2.508 1.611 3.586
C -1.313 2.112 4.164
H 1.292 -4.679 -1.884
N 0.866 2.234 1.251
H -1.291 2.323 5.224
C 0.956 -2.539 -1.481
C -2.570 1.336 2.248
H -3.463 0.959 1.773
C 0.476 -3.236 -3.427
C -1.423 1.555 1.448
C 0.539 -3.902 -1.992
C 1.893 1.360 -1.947
H 1.191 -3.628 -4.145
N -1.500 1.301 0.115
H -3.372 1.448 4.214
H -0.514 -3.205 -3.873
C -0.231 2.047 2.022
H -0.416 -4.259 -1.614

Structure: O=C(Oc1nnc2ccccc2n1)c1nnc2c(n1)CC2

40
C14H22ClN3
C -2.586 1.654 -3.378
H -0.468 1.749 -4.180
C 0.267 -0.257 0.390
C 1.203 -0.090 3.963
C 0.059 -1.199 -0.778
C 1.015 1.079 0.478
C -1.664 -0.129 -3.913
H -1.476 -2.613 -0.167
H 1.854 -1.574 0.900
C 0.994 1.171 2.008
H 0.152 -0.281 4.191
H 2.353 1.402 4.830
C 1.483 -0.203 2.478
N -0.964 -0.738 -1.695
C 0.965 -1.174 1.401
H 0.079 -3.369 -0.468
H 0.396 -3.246 1.887
N 1.531 1.339 4.249
H 1.314 3.077 3.047
H 2.035 0.999 0.093
Cl -1.695 -1.361 -5.231
C -0.022 -2.330 1.472
C -1.451 1.325 -4.367
H -3.377 2.310 -3.732
C 1.734 2.075 2.968
N -2.955 0.216 -3.371
H -2.209 2.005 -2.416
H 0.507 1.901 -0.025
H -1.737 1.462 -5.405
H 2.575 -0.185 2.380
H -0.741 -0.063 0.777
H -0.064 1.244 2.291
H 1.006 -1.376 -1.304
H 0.341 -0.859 -3.309
H 1.809 -0.751 4.582
H -3.101 -0.190 -2.454
H 2.790 2.159 2.692
C -0.653 -0.623 -2.916
C -0.402 -2.495 -0.032
H -0.897 -2.060 2.064

Structure: Cl[C@@]1(/C=N/[C@@H]2CC[C@@H]3[C@@H]4CNC[C@H]4C[C@H]32)CCN1